Bond strengths, calculated (gas phase, 298.15 K, from a machine-learned potential, ±0.02 eV):

**CP(C)(=O)C=CBr**

bond: radicals formed; bond dissociation enthalpy (eV)
- C-P: methyl radical, [CH3] + C[P](=O)C=CBr; 3.708
- C-P: C[P](C)=O + [CH]=CBr; 4.127
- C-Br: [CH]=CP(C)(C)=O + bromine atom, [Br]; 3.460
- C-H: [CH2]P(C)(=O)C=CBr + hydrogen atom, [H]; 4.466
- C-H: CP(C)(=O)[C]=CBr + hydrogen atom, [H]; 4.680
- C-H: CP(C)(=O)C=[C]Br + hydrogen atom, [H]; 4.707

**COCCC(F)OC(F)(F)F**

- C-O: methyl radical, [CH3] + [O]CCC(F)OC(F)(F)F; 3.691
- C-O: methoxy radical, C[O] + [CH2]CC(F)OC(F)(F)F; 3.770
- C-C: [CH2]OC + [CH2]C(F)OC(F)(F)F; 3.928
- C-C: [CH2]COC + F[CH]OC(F)(F)F; 4.263
- C-F: COCC[CH]OC(F)(F)F + fluorine atom, [F]; 5.131
- C-O: COCC[CH]F + [O]C(F)(F)F; 4.575
- C-O: COCCC([O])F + F[C](F)F; 4.353
- C-F: COCCC(F)O[C](F)F + fluorine atom, [F]; 5.550
- C-H: [CH2]OCCC(F)OC(F)(F)F + hydrogen atom, [H]; 4.207
- C-H: CO[CH]CC(F)OC(F)(F)F + hydrogen atom, [H]; 4.142
- C-H: COC[CH]C(F)OC(F)(F)F + hydrogen atom, [H]; 4.483
- C-H: COCC[C](F)OC(F)(F)F + hydrogen atom, [H]; 4.451

**CCC(C)(C)c1nc(OCCC#N)no1**

- C-C: methyl radical, [CH3] + [CH2]C(C)(C)c1nc(OCCC#N)no1; 3.950
- C-C: ethyl radical, [CH2]C + C[C](C)c1nc(OCCC#N)no1; 3.265
- C-C: CC[C](C)c1nc(OCCC#N)no1 + methyl radical, [CH3]; 3.342
- C-C: CC[C](C)C + N#CCCOc1n[c]on1; 4.879
- C-O: CCC(C)(C)c1n[c]no1 + N#CCC[O]; 4.798
- C-O: CCC(C)(C)c1nc([O])no1 + [CH2]CC#N; 3.129
- C-C: [CH2]Oc1noc(C(C)(C)CC)n1 + [CH2]C#N; 3.573
- C-C: [CH2]COc1noc(C(C)(C)CC)n1 + [C]#N; 5.204
- C-H: [CH2]CC(C)(C)c1nc(OCCC#N)no1 + hydrogen atom, [H]; 4.402
- C-H: C[CH]C(C)(C)c1nc(OCCC#N)no1 + hydrogen atom, [H]; 4.320
- C-H: [CH2]C(C)(CC)c1nc(OCCC#N)no1 + hydrogen atom, [H]; 4.453
- C-H: CCC(C)(C)c1nc(O[CH]CC#N)no1 + hydrogen atom, [H]; 4.313
- C-H: CCC(C)(C)c1nc(OC[CH]C#N)no1 + hydrogen atom, [H]; 4.110

**OCCc1cccc(F)c1**

- C-O: hydroxyl radical, [OH] + [CH2]Cc1cccc(F)c1; 4.144
- C-C: [CH2]O + [CH2]c1cccc(F)c1; 3.277
- C-C: [CH2]CO + Fc1c[c]ccc1; 4.523
- C-F: OCCc1c[c]ccc1 + fluorine atom, [F]; 5.485
- O-H: [O]CCc1cccc(F)c1 + hydrogen atom, [H]; 4.593
- C-H: O[CH]Cc1cccc(F)c1 + hydrogen atom, [H]; 4.145
- C-H: OC[CH]c1cccc(F)c1 + hydrogen atom, [H]; 3.900
- C-H: OCCc1[c]ccc(F)c1 + hydrogen atom, [H]; 4.930
- C-H: OCCc1c[c]cc(F)c1 + hydrogen atom, [H]; 4.900
- C-H: OCCc1cc[c]c(F)c1 + hydrogen atom, [H]; 5.010
- C-H: OCCc1[c]c(F)ccc1 + hydrogen atom, [H]; 4.994